**Reaction thermochemistry (computed, isolated molecules, 298.15 K, from a machine-learned potential, ±0.6 kcal/mol)**

reaction: ΔH (kcal/mol)
Cc1ncnc(Cl)n1 + Cl (hydrogen chloride) = Cc1ncncn1 + ClCl (chlorine): 30.1